A relaxed molecule: calculated positions (Å); atoms in the order of the SMILES, hydrogens last

**COC/C=N/C(=O)Cc1ccc(C#N)cc1**

{"atoms": ["C", "O", "C", "C", "N", "C", "O", "C", "C", "C", "C", "C", "C", "N", "C", "C", "H", "H", "H", "H", "H", "H", "H", "H", "H", "H", "H", "H"],
 "positions": [[-2.264, 0.598, 0.992], [-2.789, 1.589, 0.128], [-1.8, 2.505, -0.28], [-0.802, 1.856, -1.191], [0.449, 2.019, -1.039], [1.299, 1.383, -1.968], [1.272, 1.603, -3.153], [2.296, 0.447, -1.31], [1.611, -0.534, -0.399], [0.905, -1.609, -0.943], [0.223, -2.497, -0.126], [0.244, -2.317, 1.259], [-0.469, -3.225, 2.111], [-1.051, -3.951, 2.8], [0.949, -1.249, 1.815], [1.622, -0.364, 0.985], [-3.093, -0.038, 1.287], [-1.818, 1.053, 1.881], [-1.502, -0.011, 0.496], [-1.278, 2.947, 0.574], [-2.319, 3.293, -0.827], [-1.21, 1.222, -1.983], [2.997, 1.059, -0.742], [2.84, -0.059, -2.105], [0.89, -1.75, -2.016], [-0.324, -3.328, -0.548], [0.961, -1.115, 2.887], [2.159, 0.47, 1.414]]}